## Computed proton affinities (isolated molecules, 298.15 K, from a machine-learned potential, ±1.9 kJ/mol)

### CN(C)CNCCO

ion formed	atom	proton affinity (kJ/mol)
C[NH+](C)CNCCO	N	1000.2
CN(C)C[NH2+]CCO	N	952.2

### C=CCN=CCS

ion formed	atom	proton affinity (kJ/mol)
C=CC[NH+]=CCS	N	924.9